## Conformers, calculated (gas phase, atoms numbered as in the SMILES, hydrogens last, ±0.004 eV)

### FC(F)(F)OC#CCC1CCC1

{"conformer": "1", "shape": "F1-C2-O5-C6 -61°; C7-C8-C9-C10 53°", "energy_above_the_lowest_ev": 0.000}
{"conformer": "2", "shape": "F1-C2-O5-C6 -61°; C7-C8-C9-C10 54°", "energy_above_the_lowest_ev": 0.001}
{"conformer": "3", "shape": "F1-C2-O5-C6 179°; C7-C8-C9-C10 171°", "energy_above_the_lowest_ev": 0.009}
{"conformer": "4", "shape": "F1-C2-O5-C6 -61°; C7-C8-C9-C10 67°", "energy_above_the_lowest_ev": 0.010}
{"conformer": "5", "shape": "F1-C2-O5-C6 -60°; C7-C8-C9-C10 67°", "energy_above_the_lowest_ev": 0.011}

### CN[C@H]1CCCC[C@@H]1OC(=O)c1ncno1

{"conformer": "1", "shape": "C1-N2-C3-C4 68°; C7-C8-O9-C10 82°; C8-O9-C10-O11 -1°; O9-C10-C12-N13 -4°; N2 on C3 equatorial; O9 on C8 equatorial", "energy_above_the_lowest_ev": 0.000}
{"conformer": "2", "shape": "C1-N2-C3-C4 65°; C7-C8-O9-C10 144°; C8-O9-C10-O11 -9°; O9-C10-C12-N13 0°; N2 on C3 equatorial; O9 on C8 equatorial", "energy_above_the_lowest_ev": 0.038}
{"conformer": "3", "shape": "C1-N2-C3-C4 64°; C7-C8-O9-C10 143°; C8-O9-C10-O11 -9°; O9-C10-C12-N13 177°; N2 on C3 equatorial; O9 on C8 equatorial", "energy_above_the_lowest_ev": 0.048}
{"conformer": "4", "shape": "C1-N2-C3-C4 -46°; C7-C8-O9-C10 142°; C8-O9-C10-O11 -11°; O9-C10-C12-N13 173°; N2 on C3 equatorial; O9 on C8 equatorial", "energy_above_the_lowest_ev": 0.077}

### COC(=O)[C@H]1O[C@H]1CC(=O)O

{"conformer": "1", "shape": "C1-O2-C3-O4 -3°; O2-C3-C5-O6 156°; O6-C7-C8-C9 144°; C7-C8-C9-O10 -20°; C8-C9-O11-H19 177°", "energy_above_the_lowest_ev": 0.000}
{"conformer": "2", "shape": "C1-O2-C3-O4 0°; O2-C3-C5-O6 158°; O6-C7-C8-C9 -33°; C7-C8-C9-O10 -104°; C8-C9-O11-H19 -5°; hydrogen bond O11-H···O4 1.90 Å", "energy_above_the_lowest_ev": 0.104}
{"conformer": "3", "shape": "C1-O2-C3-O4 -1°; O2-C3-C5-O6 165°; O6-C7-C8-C9 -62°; C7-C8-C9-O10 -127°; C8-C9-O11-H19 -5°; hydrogen bond O11-H···O6 1.99 Å", "energy_above_the_lowest_ev": 0.121}
{"conformer": "4", "shape": "C1-O2-C3-O4 1°; O2-C3-C5-O6 57°; O6-C7-C8-C9 -90°; C7-C8-C9-O10 -18°; C8-C9-O11-H19 178°", "energy_above_the_lowest_ev": 0.162}

### COC(=O)[C@H]1CCC[C@H](S(C)(=O)=O)C1

{"conformer": "1", "shape": "C1-O2-C3-O4 0°; O2-C3-C5-C6 53°; C8-C9-S10-C11 172°; C3 on C5 axial; S10 on C9 equatorial", "energy_above_the_lowest_ev": 0.000}
{"conformer": "2", "shape": "C1-O2-C3-O4 0°; O2-C3-C5-C6 67°; C8-C9-S10-C11 66°; C3 on C5 axial; S10 on C9 equatorial", "energy_above_the_lowest_ev": 0.038}
{"conformer": "3", "shape": "C1-O2-C3-O4 1°; O2-C3-C5-C6 -161°; C8-C9-S10-C11 174°; C3 on C5 axial; S10 on C9 equatorial", "energy_above_the_lowest_ev": 0.049}
{"conformer": "4", "shape": "C1-O2-C3-O4 -1°; O2-C3-C5-C6 137°; C8-C9-S10-C11 64°; C3 on C5 axial; S10 on C9 equatorial", "energy_above_the_lowest_ev": 0.065}

### CSc1ccc(S(=O)(=O)c2cccc(Cl)c2)cc1

{"conformer": "1", "shape": "C1-S2-C3-C4 -2°; C5-C6-S7-O8 153°; C6-S7-C10-C11 -92°", "energy_above_the_lowest_ev": 0.000}
{"conformer": "2", "shape": "C1-S2-C3-C4 -2°; C5-C6-S7-O8 150°; C6-S7-C10-C11 -95°", "energy_above_the_lowest_ev": 0.001}
{"conformer": "3", "shape": "C1-S2-C3-C4 -180°; C5-C6-S7-O8 25°; C6-S7-C10-C11 -92°", "energy_above_the_lowest_ev": 0.002}
{"conformer": "4", "shape": "C1-S2-C3-C4 2°; C5-C6-S7-O8 -151°; C6-S7-C10-C11 -85°", "energy_above_the_lowest_ev": 0.002}

### CC(=O)NN1CCC(N(C)C)CC1

{"conformer": "1", "shape": "C1-C2-N4-N5 -1°; C2-N4-N5-C6 -117°; C7-C8-N9-C10 -72°; N4 on N5 equatorial; N9 on C8 equatorial", "energy_above_the_lowest_ev": 0.000}
{"conformer": "2", "shape": "C1-C2-N4-N5 179°; C2-N4-N5-C6 -63°; C7-C8-N9-C10 -179°; N4 on N5 equatorial; N9 on C8 equatorial", "energy_above_the_lowest_ev": 0.013}
{"conformer": "3", "shape": "C1-C2-N4-N5 174°; C2-N4-N5-C6 153°; C7-C8-N9-C10 179°; N4 on N5 equatorial; N9 on C8 equatorial", "energy_above_the_lowest_ev": 0.099}
{"conformer": "4", "shape": "C1-C2-N4-N5 -172°; C2-N4-N5-C6 84°; C7-C8-N9-C10 -70°; N4 on N5 equatorial; N9 on C8 equatorial", "energy_above_the_lowest_ev": 0.102}
{"conformer": "5", "shape": "C1-C2-N4-N5 2°; C2-N4-N5-C6 -62°; C7-C8-N9-C10 72°; N4 on N5 equatorial; N9 on C8 equatorial", "energy_above_the_lowest_ev": 0.215}